## Bonds broken and formed, computed (gas phase, 298.15 K, bond dissociation enthalpies in kJ/mol, ±2 kJ/mol)

O=C(O)CC(=O)CO + bromine (BrBr) -> O=C(O)CBr + O=C(Br)CO: ΔH -25 kJ/mol
  broken: C-C in O=C(O)CC(=O)CO 335, Br-Br in bromine (BrBr) 192
  formed: C-Br in O=C(O)CBr 260, C-Br in O=C(Br)CO 292